Enthalpies of homolysis of OOCCCCl (calculated, gas phase, 298.15 K, some bonds left out, machine-learned potential, ±0.4 kcal/mol):

{"bond": "C-H", "radicals_formed": "OOC[CH]CCl + [H]", "enthalpy_of_homolysis_kcal_per_mol": 99.3}
{"bond": "C-H", "radicals_formed": "OOCC[CH]Cl + [H]", "enthalpy_of_homolysis_kcal_per_mol": 98.1}
{"bond": "C-C", "radicals_formed": "[CH2]COO + [CH2]Cl", "enthalpy_of_homolysis_kcal_per_mol": 90.2}
{"bond": "O-H", "radicals_formed": "[O]OCCCCl + [H]", "enthalpy_of_homolysis_kcal_per_mol": 85.8}
{"bond": "C-Cl", "radicals_formed": "[CH2]CCOO + [Cl]", "enthalpy_of_homolysis_kcal_per_mol": 85.6}
{"bond": "C-O", "radicals_formed": "[O]O + [CH2]CCCl", "enthalpy_of_homolysis_kcal_per_mol": 71.2}
{"bond": "O-O", "radicals_formed": "[OH] + [O]CCCCl", "enthalpy_of_homolysis_kcal_per_mol": 44.4}